## Calculated enthalpies of homolysis of O=[N+]([O-])C1C=C1CCO (gas phase, 298.15 K, machine-learned potential, ±2 kJ/mol)

bond: radicals formed, enthalpy of homolysis (kJ/mol)
C-N: O=[N+][O-] + OCCC1=C[CH]1, 293
C-C: [CH2]C1=CC1[N+](=O)[O-] + [CH2]O, 329
C-H: O=[N+]([O-])C1C=C1[CH]CO + [H], 380
C-H: O=[N+]([O-])C1C=C1C[CH]O + [H], 402
C-O: [CH2]CC1=CC1[N+](=O)[O-] + [OH], 409
C-H: O=[N+]([O-])[C]1C=C1CCO + [H], 433
O-H: [O]CCC1=CC1[N+](=O)[O-] + [H], 456
C-C: O=[N+]([O-])C1[C]=C1 + [CH2]CO, 463
C-H: O=[N+]([O-])C1[C]=C1CCO + [H], 470